## Computed reaction energies (gas phase, 298.15 K, ±0.3 to 0.7 kcal/mol)

| reaction | type | heat of reaction (kcal/mol) | ΔG (kcal/mol) | log10 K |
| --- | --- | --- | --- | --- |
| N=CN + hydrogen, [H][H] → NCN | hydrogenation of the C=N bond | -12.9 | -4.0 | 2.9 |
| CCN=CCN(C)C + methane, C → C=NCC + CCN(C)C | exchange of groups with methane | 8.0 | 6.2 | -4.6 |
| CCN=CCN(C)C + chlorine, ClCl → CCN=CCN(C)CCl + hydrogen chloride, Cl | chlorination of a saturated carbon | -34.0 | -33.7 | 24.7 |
| CCN=CCN(C)C + hydrogen, [H][H] → CCNCCN(C)C | hydrogenation of the C=N bond | -20.9 | -11.9 | 8.7 |
| CCN=CCN(C)C + methane, C → CC=NCC + trimethylamine, CN(C)C | exchange of groups with methane | 3.0 | 1.7 | -1.2 |
| CCN=CCN(C)C + chlorine, ClCl → CCN=CC(Cl)N(C)C + hydrogen chloride, Cl | chlorination of a saturated carbon | -33.7 | -33.3 | 24.4 |
| ON=Cn1cc(F)nn1 + chlorine, ClCl → ON=Cn1nnc(F)c1Cl + hydrogen chloride, Cl | chlorination of the aromatic ring | -20.3 | -20.2 | 14.8 |
| ON=Cn1cc(F)nn1 + hydrogen, [H][H] → ONCn1cc(F)nn1 | hydrogenation of the C=N bond | -17.8 | -9.5 | 7.0 |
| ON=Cn1cc(F)nn1 + nitric acid, O[N+](=O)[O-] → O=[N+]([O-])c1c(F)nnn1C=NO + water, O | nitration of the aromatic ring with nitric acid | -13.8 | -12.3 | 9.0 |
| CNC(=O)C(C)S + chlorine, ClCl → CNC(=O)C(C)(S)Cl + hydrogen chloride, Cl | chlorination of a saturated carbon | -27.3 | -26.6 | 19.5 |
| CNC(=O)C(C)S + methane, C → ethane, CC + CNC(=O)CS | exchange of groups with methane | 4.2 | 3.1 | -2.3 |
| CNC(=O)C(C)S + water, O → CC(S)C(=O)O + methylamine, CN | hydrolysis of the C(=O)-N bond | 8.1 | 7.4 | -5.4 |
| CNC(=O)C(C)S + chlorine, ClCl → CNC(=O)C(S)CCl + hydrogen chloride, Cl | chlorination of a saturated carbon | -28.5 | -27.9 | 20.4 |
| NC1CCC(C=NO)C1 + hydrogen, [H][H] → NC1CCC(CNO)C1 | hydrogenation of the C=N bond | -12.8 | -4.2 | 3.0 |
| NC1CCC(C=NO)C1 + chlorine, ClCl → NC1CC(Cl)C(C=NO)C1 + hydrogen chloride, Cl | chlorination of a saturated carbon | -30.3 | -29.5 | 21.6 |
| NC1CCC(C=NO)C1 + methane, C → C=NO + CC1CCC(N)C1 | exchange of groups with methane | 7.8 | 5.9 | -4.3 |
| NC1CCC(C=NO)C1 + chlorine, ClCl → NC1CCC(Cl)(C=NO)C1 + hydrogen chloride, Cl | chlorination of a saturated carbon | -30.3 | -29.6 | 21.7 |
| CS(=O)CC(N)N=O + methane, C → CCS(C)=O + NCN=O | exchange of groups with methane | 4.7 | 2.2 | -1.6 |
| CS(=O)CC(N)N=O + chlorine, ClCl → CS(=O)CC(N)(Cl)N=O + hydrogen chloride, Cl | chlorination of a saturated carbon | -32.6 | -31.5 | 23.1 |
| CS(=O)CC(N)N=O + methane, C → CC(N)N=O + dimethyl sulfoxide, CS(C)=O | exchange of groups with methane | 1.7 | -0.7 | 0.5 |
| CS(=O)CC(N)N=O + chlorine, ClCl → NC(CS(=O)CCl)N=O + hydrogen chloride, Cl | chlorination of a saturated carbon | -24.7 | -24.6 | 18.0 |
| CN(C)CC=CC(N)=O + hydrogen chloride, Cl → CN(C)CC(Cl)CC(N)=O | addition of hydrogen chloride to the C=C bond | -14.7 | -4.9 | 3.6 |
| CN(C)CC=CC(N)=O + hydrogen bromide, Br → CN(C)CC(Br)CC(N)=O | addition of hydrogen bromide to the C=C bond | -16.9 | -6.5 | 4.8 |
| CN(C)CC=CC(N)=O + methane, C → CC=CCN(C)C + formamide, NC=O | exchange of groups with methane | 8.9 | 5.4 | -3.9 |
| CN(C)CC=CC(N)=O + chlorine, ClCl → CN(C)C(Cl)C=CC(N)=O + hydrogen chloride, Cl | chlorination of a saturated carbon | -34.6 | -35.5 | 26.1 |
| CN(C)CC=CC(N)=O + water, O → CN(C)CCC(O)C(N)=O | addition of water to the C=C bond | -14.8 | -3.6 | 2.7 |
| CN(C)CC=CC(N)=O + hydrogen bromide, Br → CN(C)CCC(Br)C(N)=O | addition of hydrogen bromide to the C=C bond | -15.9 | -5.7 | 4.2 |
| CN(C)CC=CC(N)=O + hydrogen chloride, Cl → CN(C)CCC(Cl)C(N)=O | addition of hydrogen chloride to the C=C bond | -14.3 | -3.4 | 2.5 |
| CN(C)CC=CC(N)=O + water, O → CN(C)CC=CC(=O)O + ammonia, N | hydrolysis of the C(=O)-N bond | 0.8 | -0.1 | 0.1 |
| C=Cc1cc(N)on1 + hydrogen, [H][H] → CCc1cc(N)on1 | hydrogenation of the C=C bond | -28.8 | -20.5 | 15.0 |
| C=Cc1cc(N)on1 + 1,3-butadiene, C=CC=C → Nc1cc(C2CC=CCC2)no1 | Diels-Alder reaction with 1,3-butadiene | -38.1 | -23.7 | 17.3 |
| C=Cc1cc(N)on1 + chlorine, ClCl → C=Cc1noc(N)c1Cl + hydrogen chloride, Cl | chlorination of the aromatic ring | -25.2 | -24.8 | 18.2 |
| C=Cc1cc(N)on1 + bromine, BrBr → Nc1cc(C(Br)CBr)no1 | addition of bromine to the C=C bond | -25.2 | -14.0 | 10.3 |
| C=Cc1cc(N)on1 + water, O → CC(O)c1cc(N)on1 | addition of water to the C=C bond | -9.6 | 1.3 | -0.9 |
| C=Cc1cc(N)on1 + water, O → Nc1cc(CCO)no1 | addition of water to the C=C bond | -9.1 | 2.3 | -1.7 |
| C=Cc1cc(N)on1 + nitric acid, O[N+](=O)[O-] → C=Cc1noc(N)c1[N+](=O)[O-] + water, O | nitration of the aromatic ring with nitric acid | -30.3 | -29.0 | 21.3 |
| C=Cc1cc(N)on1 + hydrogen chloride, Cl → Nc1cc(CCCl)no1 | addition of hydrogen chloride to the C=C bond | -12.9 | -2.3 | 1.7 |